Computed bond dissociation enthalpy by substituent (gas phase, 298.15 K, ±2 kJ/mol):

substituent: molecule; product; bond dissociation enthalpy (kJ/mol)
trifluoromethyl: CSCNC(=O)NCC(F)(F)F; CS[CH]NC(=O)NCC(F)(F)F + [H]; 382.3
H: CNC(=O)NCSC; CNC(=O)N[CH]SC + [H]; 383.9
carbamoyl: CSCNC(=O)NCC(N)=O; CS[CH]NC(=O)NCC(N)=O + [H]; 384.1
tert-butyl: CSCNC(=O)NCC(C)(C)C; CS[CH]NC(=O)NCC(C)(C)C + [H]; 384.2
aminomethyl: CSCNC(=O)NCCN; CS[CH]NC(=O)NCCN + [H]; 384.8
cyclopropyl: CSCNC(=O)NCC1CC1; CS[CH]NC(=O)NCC1CC1 + [H]; 385.4
methoxy: COCNC(=O)NCSC; COCNC(=O)N[CH]SC + [H]; 386.5
vinyl: C=CCNC(=O)NCSC; C=CCNC(=O)N[CH]SC + [H]; 386.6
hydroxy: CSCNC(=O)NCO; CS[CH]NC(=O)NCO + [H]; 387.3
cyano: CSCNC(=O)NCC#N; CS[CH]NC(=O)NCC#N + [H]; 387.4
bromo: CSCNC(=O)NCBr; CS[CH]NC(=O)NCBr + [H]; 388.2
benzyl: CSCNC(=O)NCCc1ccccc1; CS[CH]NC(=O)NCCc1ccccc1 + [H]; 389.0